## Electron affinities of radicals, calculated (gas phase, 298.15 K, ±0.6 kcal/mol)

radical: anion | electron affinity (kcal/mol)
O=C(O)[C]1CC(c2ccccc2)C(=O)O1: O=C(O)[C-]1CC(c2ccccc2)C(=O)O1 | 45.1
[CH2]C(=O)CC=CC(F)(F)F: [CH2-]C(=O)CC=CC(F)(F)F | 53.2
CC(=O)[CH]C=CC(F)(F)F: CC(=O)[CH-]C=CC(F)(F)F | 55.7
O=C1OC(C(=O)O)C[C]1c1ccccc1: O=C1OC(C(=O)O)C[C-]1c1ccccc1 | 59.5
[O]C(=O)C1CC(c2ccccc2)C(=O)O1: O=C([O-])C1CC(c2ccccc2)C(=O)O1 | 96.0